**Deprotonation enthalpy by substituent, computed (isolated molecules, 298.15 K, ±0.5 kcal/mol)**

substituent	molecule	product	deprotonation enthalpy (kcal/mol)
carboxy	O=C(O)CC(=O)CCCO	O=C(O)[CH-]C(=O)CCCO	330.6
4-(trifluoromethyl)phenyl	O=C(CCCO)Cc1ccc(C(F)(F)F)cc1	O=C([CH-]c1ccc(C(F)(F)F)cc1)CCCO	331.8
isopropenyl	C=C(C)CC(=O)CCCO	C=C(C)[CH-]C(=O)CCCO	343.2
hydroxymethyl	O=C(CCO)CCCO	O=C([CH-]CO)CCCO	346.1
methylthio	CSCC(=O)CCCO	CS[CH-]C(=O)CCCO	346.4
acetoxy	CC(=O)OCC(=O)CCCO	CC(=O)O[CH-]C(=O)CCCO	349.3
dimethylamino	CN(C)CC(=O)CCCO	CN(C)[CH-]C(=O)CCCO	355.0
H	CC(=O)CCCO	[CH2-]C(=O)CCCO	355.5